Reaction thermochemistry, computed (gas phase, 298.15 K, ±0.6 kcal/mol)

reaction: type, reaction enthalpy (kcal/mol), Gibbs energy of reaction (kcal/mol)
- Nc1ccc(Cl)nn1 + ClCl (chlorine) = Nc1cc(Cl)c(Cl)nn1 + Cl (hydrogen chloride): chlorination of the aromatic ring, -26.7, -26.2
- Nc1ccc(F)nn1 + O[N+](=O)[O-] (nitric acid) = Nc1cc([N+](=O)[O-])c(F)nn1 + O (water): nitration of the aromatic ring with nitric acid, -20.0, -18.8
- Nc1ccc(N)nn1 + ClCl (chlorine) = Nc1cc(Cl)c(N)nn1 + Cl (hydrogen chloride): chlorination of the aromatic ring, -29.5, -29.3
- Nc1ccc(S)nn1 + ClCl (chlorine) = Nc1cc(Cl)c(S)nn1 + Cl (hydrogen chloride): chlorination of the aromatic ring, -28.3, -27.7